## Conformers, calculated (isolated molecules, atoms numbered as in the SMILES, hydrogens last, ±0.4 kJ/mol)

### N#C[C@]12CNN[C@]1(CNC(F)F)CC[C@H](C(F)F)C2

conformer	shape	relative energy (kJ/mol)
1	N6-C7-C8-N9 -51°; C7-C8-N9-C10 -117°; C8-N9-C10-F11 -63°; C14-C15-C16-F17 -178°; C2 on C3 axial; C4 on C3 equatorial; N6 on C7 equatorial; C8 on C7 axial; C16 on C15 axial	0.00
2	N6-C7-C8-N9 -72°; C7-C8-N9-C10 82°; C8-N9-C10-F11 54°; C14-C15-C16-F17 -180°; C2 on C3 axial; C4 on C3 equatorial; N6 on C7 equatorial; C8 on C7 axial; C16 on C15 axial	5.28
3	N6-C7-C8-N9 -64°; C7-C8-N9-C10 158°; C8-N9-C10-F11 -66°; C14-C15-C16-F17 180°; C2 on C3 axial; C4 on C3 equatorial; N6 on C7 equatorial; C8 on C7 axial; C16 on C15 axial	11.23
4	N6-C7-C8-N9 -63°; C7-C8-N9-C10 175°; C8-N9-C10-F11 69°; C14-C15-C16-F17 -179°; C2 on C3 axial; C4 on C3 equatorial; N6 on C7 equatorial; C8 on C7 axial; C16 on C15 axial	19.74
5	N6-C7-C8-N9 -53°; C7-C8-N9-C10 -114°; C8-N9-C10-F11 70°; C14-C15-C16-F17 87°; C2 on C3 axial; C4 on C3 equatorial; N6 on C7 equatorial; C8 on C7 axial; C16 on C15 axial	21.85

### N#C[C@]12CNN[C@]1(CNC(F)F)CC[C@@H](C(F)F)C2

conformer	shape	relative energy (kJ/mol)
1	N6-C7-C8-N9 -62°; C7-C8-N9-C10 178°; C8-N9-C10-F11 -180°; C14-C15-C16-F17 -60°; C2 on C3 axial; C4 on C3 equatorial; N6 on C7 equatorial; C8 on C7 axial; C16 on C15 equatorial	0.00
2	N6-C7-C8-N9 -58°; C7-C8-N9-C10 -175°; C8-N9-C10-F11 66°; C14-C15-C16-F17 62°; C2 on C3 axial; C4 on C3 equatorial; N6 on C7 equatorial; C8 on C7 axial; C16 on C15 equatorial	10.59
3	N6-C7-C8-N9 -61°; C7-C8-N9-C10 -178°; C8-N9-C10-F11 178°; C14-C15-C16-F17 66°; C2 on C3 axial; C4 on C3 equatorial; N6 on C7 equatorial; C8 on C7 axial; C16 on C15 equatorial	12.05
4	N6-C7-C8-N9 -64°; C7-C8-N9-C10 72°; C8-N9-C10-F11 51°; C14-C15-C16-F17 -176°; C2 on C3 axial; C4 on C3 equatorial; N6 on C7 equatorial; C8 on C7 axial; C16 on C15 equatorial	13.57
5	N6-C7-C8-N9 -64°; C7-C8-N9-C10 72°; C8-N9-C10-F11 51°; C14-C15-C16-F17 -59°; C2 on C3 axial; C4 on C3 equatorial; N6 on C7 equatorial; C8 on C7 axial; C16 on C15 equatorial	16.45

### N#C[C@]12CNN[C@@]1(CNC(F)F)CC[C@H](C(F)F)C2

conformer	shape	relative energy (kJ/mol)
1	N6-C7-C8-N9 62°; C7-C8-N9-C10 171°; C8-N9-C10-F11 51°; C14-C15-C16-F17 -55°	0.00
2	N6-C7-C8-N9 -168°; C7-C8-N9-C10 -130°; C8-N9-C10-F11 66°; C14-C15-C16-F17 180°; C2 on C3 equatorial; C4 on C3 axial; N6 on C7 axial; C8 on C7 axial; C16 on C15 equatorial	11.56
3	N6-C7-C8-N9 -173°; C7-C8-N9-C10 150°; C8-N9-C10-F11 -180°; C14-C15-C16-F17 -64°	13.56
4	N6-C7-C8-N9 66°; C7-C8-N9-C10 -179°; C8-N9-C10-F11 -177°; C14-C15-C16-F17 -58°; C2 on C3 equatorial; C4 on C3 axial; N6 on C7 equatorial; C8 on C7 axial; C16 on C15 equatorial	14.20
5	N6-C7-C8-N9 -40°; C7-C8-N9-C10 143°; C8-N9-C10-F11 -177°; C14-C15-C16-F17 -64°; C2 on C3 equatorial; C4 on C3 axial; N6 on C7 equatorial; C8 on C7 axial; C16 on C15 equatorial	15.18

### N#C[C@]12CS[C@H]1CN[C@H]1C[C@@H]1C2

conformer	shape	relative energy (kJ/mol)
1	differs in other angles	0.00
2	differs in other angles	7.28
3	differs in other angles	27.13